Bond strengths of ONC1(F)CNCO1 (calculated, isolated molecules, 298.15 K, from a machine-learned potential, ±0.5 kcal/mol)

bond	radicals formed	bond dissociation enthalpy (kcal/mol)
C-F	ON[C]1CNCO1 + [F] (fluorine atom)	117.3
C-H	ONC1(F)CN[CH]O1 + [H] (hydrogen atom)	96.5
C-H	ONC1(F)[CH]NCO1 + [H] (hydrogen atom)	96.4
N-H	ONC1(F)C[N]CO1 + [H] (hydrogen atom)	94.7
N-H	O[N]C1(F)CNCO1 + [H] (hydrogen atom)	85.7
C-N	[NH]O + F[C]1CNCO1	78.3
O-H	[O]NC1(F)CNCO1 + [H] (hydrogen atom)	77.4
N-O	[OH] (hydroxyl radical) + [NH]C1(F)CNCO1	64.7